Conformers (computed, isolated molecules, atoms numbered as in the SMILES, hydrogens last, machine-learned potential, ±0.4 kJ/mol)

C1CC[C@H]2C[C@H]3CCC[C@H]3CC[C@@H]2C1:

conformer	shape	relative energy (kJ/mol)
1	C5 on C4 equatorial; C12 on C13 equatorial	0.00
2	C5 on C4 equatorial; C12 on C13 equatorial	15.64
3	differs in other angles	24.74
4	differs in other angles	32.21

C1CC[C@H]2C[C@@H]3CCC[C@H]3CC[C@H]2C1:

conformer	shape	relative energy (kJ/mol)
1	C5 on C4 equatorial; C12 on C13 axial	0.00
2	C5 on C4 axial; C12 on C13 equatorial	7.10
3	differs in other angles	21.55
4	differs in other angles	29.71

C1CC[C@H]2C[C@@H]3CCC[C@H]3CC[C@@H]2C1:

conformer	shape	relative energy (kJ/mol)
1	C5 on C4 equatorial; C12 on C13 equatorial	0.00
2	C5 on C4 equatorial; C12 on C13 equatorial	0.08
3	C5 on C4 equatorial; C12 on C13 equatorial	0.19
4	C5 on C4 equatorial; C12 on C13 equatorial	13.21
5	differs in other angles	18.75

Cc1ccc(C[C@H](F)c2ccc(Cl)cc2)cc1:

conformer	shape	relative energy (kJ/mol)
1	C4-C5-C6-C7 -97°; C5-C6-C7-F8 -176°; C6-C7-C9-C10 -92°	0.00
2	C4-C5-C6-C7 -81°; C5-C6-C7-F8 65°; C6-C7-C9-C10 -84°	1.50
3	C4-C5-C6-C7 -81°; C5-C6-C7-F8 67°; C6-C7-C9-C10 -84°	1.50
4	C4-C5-C6-C7 -82°; C5-C6-C7-F8 66°; C6-C7-C9-C10 91°	1.60
5	C4-C5-C6-C7 -82°; C5-C6-C7-F8 67°; C6-C7-C9-C10 -83°	1.68